Calculated forces (±0.2 kcal/mol/Å), one bond to hydrogen stretched or pressed. Atoms in the order of the SMILES, hydrogens last

molecule            bond    relaxed length (Å)  length (Å)  force on H, away from its neighbour (kcal/mol/Å)  energy above the relaxed shape (kcal/mol)
C=C(C)CCCCc1ccccc1  C1–H15  1.082               0.997       88.5                                              3.5